Bond dissociation enthalpy by substituent, calculated (isolated molecules, 298.15 K, ±1.8 kJ/mol)

substituent: molecule | product | bond dissociation enthalpy (kJ/mol)
chloro: O=C(CCl)OCCl | O=C(CCl)O[CH]Cl + [H] | 412
carboxy: O=C(O)COC(=O)CCl | O=C(O)[CH]OC(=O)CCl + [H] | 392
hydroxymethyl: O=C(CCl)OCCO | O=C(CCl)O[CH]CO + [H] | 417
amino: NCOC(=O)CCl | N[CH]OC(=O)CCl + [H] | 407
dimethylamino: CN(C)COC(=O)CCl | CN(C)[CH]OC(=O)CCl + [H] | 401